# Calculated enthalpies of isomers (gas phase, 298.15 K)

## C10H16O2 (±0.02 eV)

| isomer | ΔH relative to the lowest isomer listed (eV) |
| --- | --- |
| CC[C@@H]1C=CCC[C@H]1CC(=O)O | 0.000 |
| CC(=O)C/C=C/C(=O)CC(C)C | 0.829 |
| O=C(O)C[C@@H]1CC[C@H]1C1CCC1 | 1.220 |
| COC(=O)CC#CCC(C)(C)C | 1.602 |
| C=C(CO/C=C/C=O)C(C)(C)C | 1.930 |
| CC(C)(C)[C@@H](C=O)/C=C/[C@@H]1CO1 | 2.357 |

## C7H10O3 (±0.009 eV)

| isomer | ΔH relative to the lowest isomer listed (eV) |
| --- | --- |
| C=C(C)[C@@H]1O[C@H]1C(=O)OC | 0.000 |
| C=C(C)[C@@H]1O[C@@H]1C(=O)OC | 0.053 |

## C20H24N2O2 (±0.015 eV)

| isomer | ΔH relative to the lowest isomer listed (eV) |
| --- | --- |
| O=C(Oc1cccnn1)[C@@H]1C[C@@H]2CC[C@@H](C#CC3CCCC3)C[C@@H]21 | 0.000 |
| O=C(Oc1cccnn1)[C@@H]1C[C@@H]2CC[C@@H](C#CC3CCCC3)C[C@H]21 | 0.248 |
| O=C(Oc1cccnn1)[C@@H]1C[C@H]2CC[C@@H](C#CC3CCCC3)C[C@@H]21 | 0.252 |
| O=C(Oc1cccnn1)[C@@H]1C[C@@H]2CC[C@H](C#CC3CCCC3)C[C@H]21 | 0.432 |

## C12H22N2OS (±0.011 eV)

| isomer | ΔH relative to the lowest isomer listed (eV) |
| --- | --- |
| CC(C)(C)[C@@H]1NC[C@@]2(C(N)=O)CCC[C@H]2S1 | 0.000 |
| CC(C)(C)[C@@H]1NC[C@@]2(C(N)=O)CCC[C@@H]2S1 | 0.003 |
| CC(C)(C)[C@@H]1NC[C@]2(C(N)=O)CCC[C@@H]2S1 | 0.033 |
| CC(C)(C)[C@@H]1NC[C@]2(C(N)=O)CCC[C@H]2S1 | 0.199 |